Conformers, computed (gas phase, atoms numbered as in the SMILES, hydrogens last, ±0.1 kcal/mol):

CC/C=C/C=C/Cc1ccccc1:

| conformer | shape | energy above the lowest (kcal/mol) |
| --- | --- | --- |
| 1 | C1-C2-C3-C4 -119°; C3-C4-C5-C6 -180°; C5-C6-C7-C8 0°; C6-C7-C8-C9 -89° | 0.00 |
| 2 | C1-C2-C3-C4 117°; C3-C4-C5-C6 179°; C5-C6-C7-C8 118°; C6-C7-C8-C9 125° | 0.06 |
| 3 | C1-C2-C3-C4 -119°; C3-C4-C5-C6 179°; C5-C6-C7-C8 116°; C6-C7-C8-C9 -58° | 0.07 |
| 4 | C1-C2-C3-C4 0°; C3-C4-C5-C6 180°; C5-C6-C7-C8 0°; C6-C7-C8-C9 -89° | 0.16 |
| 5 | C1-C2-C3-C4 0°; C3-C4-C5-C6 -179°; C5-C6-C7-C8 121°; C6-C7-C8-C9 -76° | 0.33 |

CC/C=C/C=C\Cc1ccccc1:

| conformer | shape | energy above the lowest (kcal/mol) |
| --- | --- | --- |
| 1 | C1-C2-C3-C4 0°; C3-C4-C5-C6 179°; C5-C6-C7-C8 -108°; C6-C7-C8-C9 54° | 0.00 |
| 2 | C1-C2-C3-C4 0°; C3-C4-C5-C6 -180°; C5-C6-C7-C8 -115°; C6-C7-C8-C9 55° | 0.03 |
| 3 | C1-C2-C3-C4 -119°; C3-C4-C5-C6 -179°; C5-C6-C7-C8 -119°; C6-C7-C8-C9 64° | 0.03 |
| 4 | C1-C2-C3-C4 119°; C3-C4-C5-C6 -180°; C5-C6-C7-C8 -117°; C6-C7-C8-C9 -102° | 0.13 |
| 5 | C1-C2-C3-C4 1°; C3-C4-C5-C6 -179°; C5-C6-C7-C8 -116°; C6-C7-C8-C9 -101° | 0.22 |

CC/C=C\C=C\Cc1ccccc1:

| conformer | shape | energy above the lowest (kcal/mol) |
| --- | --- | --- |
| 1 | C1-C2-C3-C4 -112°; C3-C4-C5-C6 180°; C5-C6-C7-C8 1°; C6-C7-C8-C9 -89° | 0.00 |
| 2 | C1-C2-C3-C4 -115°; C3-C4-C5-C6 180°; C5-C6-C7-C8 118°; C6-C7-C8-C9 127° | 0.29 |
| 3 | C1-C2-C3-C4 120°; C3-C4-C5-C6 180°; C5-C6-C7-C8 120°; C6-C7-C8-C9 -59° | 0.32 |
| 4 | C1-C2-C3-C4 -113°; C3-C4-C5-C6 -180°; C5-C6-C7-C8 122°; C6-C7-C8-C9 -77° | 0.45 |

C=C[C@H]1CCCC[C@H]1CO:

| conformer | shape | energy above the lowest (kcal/mol) |
| --- | --- | --- |
| 1 | C1-C2-C3-C4 114°; C7-C8-C9-O10 179°; C8-C9-O10-H26 -78°; C2 on C3 axial; C9 on C8 equatorial | 0.00 |
| 2 | C1-C2-C3-C4 124°; C7-C8-C9-O10 -177°; C8-C9-O10-H26 66°; C2 on C3 axial; C9 on C8 equatorial | 0.96 |
| 3 | C1-C2-C3-C4 3°; C7-C8-C9-O10 176°; C8-C9-O10-H26 64°; C2 on C3 axial; C9 on C8 equatorial | 1.87 |
| 4 | C1-C2-C3-C4 6°; C7-C8-C9-O10 -70°; C8-C9-O10-H26 174°; C2 on C3 axial; C9 on C8 equatorial | 2.25 |
| 5 | C1-C2-C3-C4 5°; C7-C8-C9-O10 -66°; C8-C9-O10-H26 -62°; C2 on C3 axial; C9 on C8 equatorial | 2.33 |

C=C[C@H]1CCCC[C@@H]1CO:

| conformer | shape | energy above the lowest (kcal/mol) |
| --- | --- | --- |
| 1 | C1-C2-C3-C4 117°; C7-C8-C9-O10 163°; C8-C9-O10-H26 65°; C2 on C3 equatorial; C9 on C8 equatorial | 0.00 |
| 2 | C1-C2-C3-C4 114°; C7-C8-C9-O10 59°; C8-C9-O10-H26 178°; C2 on C3 equatorial; C9 on C8 equatorial | 0.93 |
| 3 | C1-C2-C3-C4 114°; C7-C8-C9-O10 61°; C8-C9-O10-H26 -68°; C2 on C3 equatorial; C9 on C8 equatorial | 1.09 |
| 4 | C1-C2-C3-C4 -14°; C7-C8-C9-O10 -70°; C8-C9-O10-H26 67°; C2 on C3 equatorial; C9 on C8 equatorial | 1.92 |
| 5 | C1-C2-C3-C4 -102°; C7-C8-C9-O10 62°; C8-C9-O10-H26 176°; C2 on C3 equatorial; C9 on C8 equatorial | 2.58 |

O=CCOC(=O)NCC(=O)O:

| conformer | shape | energy above the lowest (kcal/mol) |
| --- | --- | --- |
| 1 | O1-C2-C3-O4 1°; C2-C3-O4-C5 73°; C3-O4-C5-O6 10°; O4-C5-N7-C8 173°; C5-N7-C8-C9 -167° | 0.00 |
| 2 | O1-C2-C3-O4 0°; C2-C3-O4-C5 -76°; C3-O4-C5-O6 -7°; O4-C5-N7-C8 166°; C5-N7-C8-C9 -81° | 0.56 |
| 3 | O1-C2-C3-O4 165°; C2-C3-O4-C5 165°; C3-O4-C5-O6 -1°; O4-C5-N7-C8 165°; C5-N7-C8-C9 -76° | 1.42 |
| 4 | O1-C2-C3-O4 0°; C2-C3-O4-C5 180°; C3-O4-C5-O6 0°; O4-C5-N7-C8 -179°; C5-N7-C8-C9 179° | 1.82 |
| 5 | O1-C2-C3-O4 0°; C2-C3-O4-C5 76°; C3-O4-C5-O6 9°; O4-C5-N7-C8 -169°; C5-N7-C8-C9 80° | 1.95 |